Computed positions (Å), relaxed molecules. Atoms in no particular order

19
C6H7F3O2S
H -0.978 -1.167 0.177
H -2.037 -0.798 -2.938
H 0.962 -1.514 4.896
S 0.034 -1.376 2.740
C 0.232 0.185 -0.898
O 1.679 0.283 1.534
C -0.972 1.521 -2.607
F 0.072 2.325 -2.813
O -1.612 -0.732 -2.079
H 2.235 -1.255 3.674
H 1.101 0.830 -0.856
C -0.116 -0.514 0.179
H 1.224 0.105 4.197
H 0.177 -0.197 -2.983
F -1.763 2.089 -1.704
F -1.660 1.447 -3.757
C 1.243 -0.962 4.003
C -0.510 0.127 -2.192
C 0.686 -0.400 1.422

Bonds of each atom but hydrogen, with their lengths:
S4: C17 1.797, C19 1.765
C5: H11 1.083, C12 1.330, C18 1.493
O6: C19 1.210
C7: F8 1.334, F15 1.328, F16 1.342, C18 1.526
F8: C7 1.334
O9: H2 0.961, C18 1.402
C12: H1 1.081, C5 1.330, C19 1.484
F15: C7 1.328
F16: C7 1.342
C17: H3 1.087, S4 1.797, H10 1.085, H13 1.085
C18: C5 1.493, C7 1.526, O9 1.402, H14 1.097
C19: S4 1.765, O6 1.210, C12 1.484

Double bonds: C5=C12, O6=C19

C18 [C@@H]: H14, O9, C7 clockwise seen from C5
C12=C5 E: C19 and C18 on opposite sides

SMILES: CSC(=O)/C=C/[C@@H](O)C(F)(F)F

Atoms in the order of the SMILES: C17, S4, C19, O6, C12, C5, C18, O9, C7, F8, F15, F16

19
C6H9F2NO
O -1.101 -1.939 0.608
H 0.543 -3.135 0.207
C -0.464 2.397 0.421
C 0.918 0.325 -0.035
H -1.033 0.415 0.900
C -1.275 0.699 -1.128
H 0.491 -1.246 -1.453
H -1.454 2.844 0.485
C -0.495 0.913 0.093
C 0.955 -1.137 -0.469
F 0.248 3.078 -0.507
F 0.159 2.568 1.613
H 1.475 0.926 -0.752
N -1.879 0.498 -2.093
H 2.001 -1.427 -0.589
H 1.407 0.438 0.933
C 0.307 -2.110 0.500
H -1.497 -2.150 -0.241
H 0.695 -1.956 1.507

Bonds of each atom but hydrogen, with their lengths:
O1: C17 1.422, H18 0.960
C3: H8 1.088, C9 1.520, F11 1.353, F12 1.356
C4: C9 1.536, C10 1.526, H13 1.089, H16 1.090
C6: C9 1.465, N14 1.156
C9: C3 1.520, C4 1.536, H5 1.090, C6 1.465
C10: C4 1.526, H7 1.093, H15 1.092, C17 1.518
F11: C3 1.353
F12: C3 1.356
N14: C6 1.156
C17: O1 1.422, H2 1.092, C10 1.518, H19 1.090

Triple bond: C6#N14

C9 [C@@H]: H5, C4, C3 clockwise seen from C6

SMILES: N#C[C@@H](CCCO)C(F)F

Atoms in the order of the SMILES: N14, C6, C9, C4, C10, C17, O1, C3, F12, F11